Calculated conformers (isolated molecules, atoms numbered as in the SMILES, hydrogens last, ±0.1 kcal/mol)

COC(=O)[C@H]1C[C@@H](C(=O)O)CCC1=O

| conformer | shape | energy above the lowest (kcal/mol) |
| --- | --- | --- |
| 1 | C1-O2-C3-O4 -3°; O2-C3-C5-C6 -145°; C6-C7-C8-O9 105°; C7-C8-O10-H22 174° | 0.00 |
| 2 | C1-O2-C3-O4 -5°; O2-C3-C5-C6 155°; C6-C7-C8-O9 115°; C7-C8-O10-H22 179° | 0.13 |
| 3 | C1-O2-C3-O4 -5°; O2-C3-C5-C6 154°; C6-C7-C8-O9 8°; C7-C8-O10-H22 -179° | 0.44 |
| 4 | C1-O2-C3-O4 4°; O2-C3-C5-C6 -43°; C6-C7-C8-O9 12°; C7-C8-O10-H22 -179° | 0.95 |
| 5 | C1-O2-C3-O4 4°; O2-C3-C5-C6 -43°; C6-C7-C8-O9 -124°; C7-C8-O10-H22 179° | 1.63 |

COC(=O)[C@H]1C[C@H](C(C)(C)C)CCC1=O

| conformer | shape | energy above the lowest (kcal/mol) |
| --- | --- | --- |
| 1 | C1-O2-C3-O4 1°; O2-C3-C5-C6 -159°; C6-C7-C8-C9 55° | 0.00 |
| 2 | C1-O2-C3-O4 1°; O2-C3-C5-C6 -155°; C6-C7-C8-C9 -62° | 0.02 |
| 3 | C1-O2-C3-O4 0°; O2-C3-C5-C6 63°; C6-C7-C8-C9 -179° | 0.13 |
| 4 | C1-O2-C3-O4 0°; O2-C3-C5-C6 72°; C6-C7-C8-C9 -60° | 0.16 |